**Computed reaction enthalpies from bond strengths (gas phase, 298.15 K, bond dissociation enthalpies in kJ/mol, ±2 kJ/mol)**

OCCc1ccc(C2CC2)[nH]1 + O → OC1CC1 + OCCc1ccc[nH]1
Broken: C-C in OCCc1ccc(C2CC2)[nH]1 500.0, O-H in O 496.4
Formed: C-O in OC1CC1 429.6, C-H in OCCc1ccc[nH]1 499.7
ΔH = 996.4 - 929.3 = 67.1 kJ/mol